# Bonds broken and formed (calculated, gas phase, 298.15 K, bond dissociation enthalpies in kJ/mol, machine-learned potential, ±2 kJ/mol)

CC(=O)Oc1cccc(Cc2ccccc2)c1 + chlorine (ClCl) -> hydrogen chloride (Cl) + CC(=O)Oc1cc(Cl)cc(Cc2ccccc2)c1: ΔH -122.1 kJ/mol
  broken: H-C in CC(=O)Oc1cccc(Cc2ccccc2)c1 471.8, Cl-Cl in chlorine (ClCl) 242.0
  formed: H-Cl in hydrogen chloride (Cl) 431.1, C-Cl in CC(=O)Oc1cc(Cl)cc(Cc2ccccc2)c1 404.8

CC(=O)Oc1cccc(F)c1 + chlorine (ClCl) -> O=C(CCl)Oc1cccc(F)c1 + hydrogen chloride (Cl): ΔH -94.5 kJ/mol
  broken: C-H in CC(=O)Oc1cccc(F)c1 412.2, Cl-Cl in chlorine (ClCl) 242.0
  formed: C-Cl in O=C(CCl)Oc1cccc(F)c1 317.6, H-Cl in hydrogen chloride (Cl) 431.1

CC(=O)Oc1cccc(S)c1 + hydrogen bromide (Br) -> bromomethane (CBr) + O=COc1cccc(S)c1: ΔH 52.8 kJ/mol
  broken: C-C in CC(=O)Oc1cccc(S)c1 389.7, Br-H in hydrogen bromide (Br) 364.7
  formed: C-Br in bromomethane (CBr) 293.5, C-H in O=COc1cccc(S)c1 408.1

CC(=O)c1cccc(C#N)c1 + hydrogen chloride (Cl) -> CC(=O)c1cccc(Cl)c1 + hydrogen cyanide (C#N): ΔH 55.1 kJ/mol
  broken: C-C in CC(=O)c1cccc(C#N)c1 556.2, Cl-H in hydrogen chloride (Cl) 431.1
  formed: C-Cl in CC(=O)c1cccc(Cl)c1 403.9, C-H in hydrogen cyanide (C#N) 528.3